**Computed bond dissociation enthalpies (gas phase, 298.15 K, some bonds left out, from a machine-learned potential, ±0.03 eV)**

**C#CC1(Cl)C(NS(=O)(=O)c2ccccn2)C1[N+](=O)[O-]**

| bond | radicals formed | bond dissociation enthalpy (eV) |
| --- | --- | --- |
| C-C | [C]#C + O=[N+]([O-])C1[C](Cl)C1NS(=O)(=O)c1ccccn1 | 5.479 |
| C-Cl | C#C[C]1C(NS(=O)(=O)c2ccccn2)C1[N+](=O)[O-] + [Cl] | 3.270 |
| C-N | C#CC1(Cl)[CH]C1[N+](=O)[O-] + [NH]S(=O)(=O)c1ccccn1 | 4.341 |
| N-S | C#CC1(Cl)C([NH])C1[N+](=O)[O-] + O=[S](=O)c1ccccn1 | 3.212 |
| C-S | C#CC1(Cl)C(N[S](=O)=O)C1[N+](=O)[O-] + [c]1ccccn1 | 3.544 |
| C-H | [C]#CC1(Cl)C(NS(=O)(=O)c2ccccn2)C1[N+](=O)[O-] + [H] | 5.867 |
| C-H | C#CC1(Cl)[C](NS(=O)(=O)c2ccccn2)C1[N+](=O)[O-] + [H] | 4.489 |
| N-H | C#CC1(Cl)C([N]S(=O)(=O)c2ccccn2)C1[N+](=O)[O-] + [H] | 4.583 |
| C-H | C#CC1(Cl)C(NS(=O)(=O)c2[c]cccn2)C1[N+](=O)[O-] + [H] | 5.022 |
| C-H | C#CC1(Cl)C(NS(=O)(=O)c2c[c]ccn2)C1[N+](=O)[O-] + [H] | 4.886 |
| C-H | C#CC1(Cl)C(NS(=O)(=O)c2cc[c]cn2)C1[N+](=O)[O-] + [H] | 4.953 |
| C-H | C#CC1(Cl)C(NS(=O)(=O)c2ccc[c]n2)C1[N+](=O)[O-] + [H] | 4.738 |

**CC(C)(C)COc1cc(C#Cc2ccccc2)c(Br)c(NN)c1Br**

| bond | radicals formed | bond dissociation enthalpy (eV) |
| --- | --- | --- |
| C-C | [CH3] + C[C](C)COc1cc(C#Cc2ccccc2)c(Br)c(NN)c1Br | 3.850 |
| C-C | C[C](C)C + [CH2]Oc1cc(C#Cc2ccccc2)c(Br)c(NN)c1Br | 3.812 |
| C-O | [CH2]C(C)(C)C + NNc1c(Br)c([O])cc(C#Cc2ccccc2)c1Br | 2.977 |
| C-O | CC(C)(C)C[O] + NNc1c(Br)[c]cc(C#Cc2ccccc2)c1Br | 4.435 |
| C-C | CC(C)(C)COc1c[c]c(Br)c(NN)c1Br + [C]#Cc1ccccc1 | 6.003 |
| C-C | [C]#Cc1cc(OCC(C)(C)C)c(Br)c(NN)c1Br + [c]1ccccc1 | 6.017 |
| C-Br | CC(C)(C)COc1cc(C#Cc2ccccc2)[c]c(NN)c1Br + [Br] | 3.429 |
| C-N | CC(C)(C)COc1cc(C#Cc2ccccc2)c(Br)[c]c1Br + [NH]N | 3.637 |
| N-N | CC(C)(C)COc1cc(C#Cc2ccccc2)c(Br)c([NH])c1Br + [NH2] | 2.308 |
| C-Br | CC(C)(C)COc1[c]c(NN)c(Br)c(C#Cc2ccccc2)c1 + [Br] | 3.377 |
| C-H | [CH2]C(C)(C)COc1cc(C#Cc2ccccc2)c(Br)c(NN)c1Br + [H] | 4.449 |
| C-H | CC(C)(C)[CH]Oc1cc(C#Cc2ccccc2)c(Br)c(NN)c1Br + [H] | 4.236 |
| C-H | CC(C)(C)COc1[c]c(C#Cc2ccccc2)c(Br)c(NN)c1Br + [H] | 4.950 |
| C-H | CC(C)(C)COc1cc(C#Cc2[c]cccc2)c(Br)c(NN)c1Br + [H] | 4.949 |
| C-H | CC(C)(C)COc1cc(C#Cc2c[c]ccc2)c(Br)c(NN)c1Br + [H] | 4.893 |
| C-H | CC(C)(C)COc1cc(C#Cc2cc[c]cc2)c(Br)c(NN)c1Br + [H] | 4.897 |
| N-H | CC(C)(C)COc1cc(C#Cc2ccccc2)c(Br)c([N]N)c1Br + [H] | 3.509 |
| N-H | CC(C)(C)COc1cc(C#Cc2ccccc2)c(Br)c(N[NH])c1Br + [H] | 3.626 |

**COc1ccc(C=CP)cc1**

| bond | radicals formed | bond dissociation enthalpy (eV) |
| --- | --- | --- |
| C-O | [CH3] + [O]c1ccc(C=CP)cc1 | 2.696 |
| C-O | C[O] + PC=Cc1cc[c]cc1 | 4.441 |
| C-C | COc1cc[c]cc1 + [CH]=CP | 5.068 |
| C-P | [CH]=Cc1ccc(OC)cc1 + [PH2] | 3.585 |
| C-H | [CH2]Oc1ccc(C=CP)cc1 + [H] | 4.239 |
| C-H | COc1[c]cc(C=CP)cc1 + [H] | 4.886 |
| C-H | COc1c[c]c(C=CP)cc1 + [H] | 4.862 |
| C-H | COc1ccc([C]=CP)cc1 + [H] | 4.462 |
| C-H | COc1ccc(C=[C]P)cc1 + [H] | 4.466 |
| P-H | COc1ccc(C=C[PH])cc1 + [H] | 3.222 |

**NCCC=Cc1cccc(C=O)c1**

| bond | radicals formed | bond dissociation enthalpy (eV) |
| --- | --- | --- |
| C-N | [NH2] + [CH2]CC=Cc1cccc(C=O)c1 | 3.755 |
| C-C | [CH2]N + [CH2]C=Cc1cccc(C=O)c1 | 2.780 |
| C-C | [CH2]CN + [CH]=Cc1cccc(C=O)c1 | 4.422 |
| C-C | [CH]=CCCN + O=Cc1c[c]ccc1 | 5.081 |
| C-C | NCCC=Cc1c[c]ccc1 + [CH]=O | 4.297 |
| N-H | [NH]CCC=Cc1cccc(C=O)c1 + [H] | 4.366 |
| C-H | N[CH]CC=Cc1cccc(C=O)c1 + [H] | 3.978 |
| C-H | NC[CH]C=Cc1cccc(C=O)c1 + [H] | 3.581 |
| C-H | NCC[C]=Cc1cccc(C=O)c1 + [H] | 4.674 |
| C-H | NCCC=[C]c1cccc(C=O)c1 + [H] | 4.524 |
| C-H | NCCC=Cc1[c]ccc(C=O)c1 + [H] | 4.904 |
| C-H | NCCC=Cc1c[c]cc(C=O)c1 + [H] | 4.896 |
| C-H | NCCC=Cc1cc[c]c(C=O)c1 + [H] | 4.933 |
| C-H | NCCC=Cc1cccc([C]=O)c1 + [H] | 3.942 |
| C-H | NCCC=Cc1[c]c(C=O)ccc1 + [H] | 4.891 |

**CC(=O)Nc1cccc2ccc(C(C)(C)C)cc12**

| bond | radicals formed | bond dissociation enthalpy (eV) |
| --- | --- | --- |
| C-C | [CH3] + CC(C)(C)c1ccc2cccc(N[C]=O)c2c1 | 3.800 |
| C-N | C[C]=O + CC(C)(C)c1ccc2cccc([NH])c2c1 | 3.369 |
| C-N | CC([NH])=O + CC(C)(C)c1ccc2ccc[c]c2c1 | 4.707 |
| C-C | CC(=O)Nc1cccc2cc[c]cc12 + C[C](C)C | 4.299 |
| C-C | C[C](C)c1ccc2cccc(NC(C)=O)c2c1 + [CH3] | 3.260 |
| C-H | [CH2]C(=O)Nc1cccc2ccc(C(C)(C)C)cc12 + [H] | 4.237 |
| N-H | CC(=O)[N]c1cccc2ccc(C(C)(C)C)cc12 + [H] | 3.940 |
| C-H | CC(=O)Nc1[c]ccc2ccc(C(C)(C)C)cc12 + [H] | 4.894 |
| C-H | CC(=O)Nc1c[c]cc2ccc(C(C)(C)C)cc12 + [H] | 4.887 |
| C-H | CC(=O)Nc1cc[c]c2ccc(C(C)(C)C)cc12 + [H] | 4.930 |
| C-H | CC(=O)Nc1cccc2[c]cc(C(C)(C)C)cc12 + [H] | 4.893 |
| C-H | CC(=O)Nc1cccc2c[c]c(C(C)(C)C)cc12 + [H] | 4.839 |
| C-H | [CH2]C(C)(C)c1ccc2cccc(NC(C)=O)c2c1 + [H] | 4.425 |
| C-H | CC(=O)Nc1cccc2ccc(C(C)(C)C)[c]c12 + [H] | 4.696 |

**CSC=CCSC**

| bond | radicals formed | bond dissociation enthalpy (eV) |
| --- | --- | --- |
| C-S | [CH3] + CSCC=C[S] | 2.871 |
| C-S | C[S] + [CH]=CCSC | 3.716 |
| C-C | [CH]=CSC + [CH2]SC | 4.118 |
| C-S | [CH2]C=CSC + C[S] | 2.449 |
| C-S | CSC=CC[S] + [CH3] | 3.256 |
| C-H | [CH2]SC=CCSC + [H] | 4.071 |
| C-H | CS[C]=CCSC + [H] | 4.464 |
| C-H | CSC=[C]CSC + [H] | 4.724 |
| C-H | CS[CH]C=CSC + [H] | 3.488 |
| C-H | [CH2]SCC=CSC + [H] | 4.087 |